## Bond dissociation enthalpies, calculated (isolated molecules, 298.15 K, ±0.4 kcal/mol)

### COC=CCCl

{"bond": "C-O", "radicals_formed": "methyl radical, [CH3] + [O]C=CCCl", "bond_dissociation_enthalpy_kcal_per_mol": 62.7}
{"bond": "C-O", "radicals_formed": "methoxy radical, C[O] + [CH]=CCCl", "bond_dissociation_enthalpy_kcal_per_mol": 101.7}
{"bond": "C-C", "radicals_formed": "[CH]=COC + [CH2]Cl", "bond_dissociation_enthalpy_kcal_per_mol": 100.6}
{"bond": "C-Cl", "radicals_formed": "[CH2]C=COC + chlorine atom, [Cl]", "bond_dissociation_enthalpy_kcal_per_mol": 69.7}
{"bond": "C-H", "radicals_formed": "[CH2]OC=CCCl + hydrogen atom, [H]", "bond_dissociation_enthalpy_kcal_per_mol": 98.7}
{"bond": "C-H", "radicals_formed": "CO[C]=CCCl + hydrogen atom, [H]", "bond_dissociation_enthalpy_kcal_per_mol": 110.0}
{"bond": "C-H", "radicals_formed": "COC=[C]CCl + hydrogen atom, [H]", "bond_dissociation_enthalpy_kcal_per_mol": 111.3}
{"bond": "C-H", "radicals_formed": "COC=C[CH]Cl + hydrogen atom, [H]", "bond_dissociation_enthalpy_kcal_per_mol": 84.9}

### O=P(O)(O)OCCO

{"bond": "O-P", "radicals_formed": "O=[P](O)OCCO + hydroxyl radical, [OH]", "bond_dissociation_enthalpy_kcal_per_mol": 126.1}
{"bond": "O-P", "radicals_formed": "O=[P](O)O + [O]CCO", "bond_dissociation_enthalpy_kcal_per_mol": 116.4}
{"bond": "C-O", "radicals_formed": "[O]P(=O)(O)O + [CH2]CO", "bond_dissociation_enthalpy_kcal_per_mol": 98.0}
{"bond": "C-C", "radicals_formed": "[CH2]OP(=O)(O)O + [CH2]O", "bond_dissociation_enthalpy_kcal_per_mol": 92.0}
{"bond": "C-O", "radicals_formed": "[CH2]COP(=O)(O)O + hydroxyl radical, [OH]", "bond_dissociation_enthalpy_kcal_per_mol": 99.5}
{"bond": "O-H", "radicals_formed": "[O]P(=O)(O)OCCO + hydrogen atom, [H]", "bond_dissociation_enthalpy_kcal_per_mol": 118.0}
{"bond": "C-H", "radicals_formed": "O=P(O)(O)O[CH]CO + hydrogen atom, [H]", "bond_dissociation_enthalpy_kcal_per_mol": 99.7}
{"bond": "C-H", "radicals_formed": "O=P(O)(O)OC[CH]O + hydrogen atom, [H]", "bond_dissociation_enthalpy_kcal_per_mol": 93.4}
{"bond": "O-H", "radicals_formed": "[O]CCOP(=O)(O)O + hydrogen atom, [H]", "bond_dissociation_enthalpy_kcal_per_mol": 108.8}

### FCOCF

{"bond": "C-F", "radicals_formed": "fluorine atom, [F] + [CH2]OCF", "bond_dissociation_enthalpy_kcal_per_mol": 116.4}
{"bond": "C-O", "radicals_formed": "[CH2]F + [O]CF", "bond_dissociation_enthalpy_kcal_per_mol": 91.1}
{"bond": "C-H", "radicals_formed": "F[CH]OCF + hydrogen atom, [H]", "bond_dissociation_enthalpy_kcal_per_mol": 101.0}

### NCS(=O)(=O)NCCO

{"bond": "C-N", "radicals_formed": "amino radical, [NH2] + [CH2]S(=O)(=O)NCCO", "bond_dissociation_enthalpy_kcal_per_mol": 90.1}
{"bond": "C-S", "radicals_formed": "[CH2]N + O=[S](=O)NCCO", "bond_dissociation_enthalpy_kcal_per_mol": 69.0}
{"bond": "N-S", "radicals_formed": "NC[S](=O)=O + [NH]CCO", "bond_dissociation_enthalpy_kcal_per_mol": 72.5}
{"bond": "C-N", "radicals_formed": "[NH]S(=O)(=O)CN + [CH2]CO", "bond_dissociation_enthalpy_kcal_per_mol": 90.4}
{"bond": "C-C", "radicals_formed": "[CH2]NS(=O)(=O)CN + [CH2]O", "bond_dissociation_enthalpy_kcal_per_mol": 84.0}
{"bond": "C-O", "radicals_formed": "[CH2]CNS(=O)(=O)CN + hydroxyl radical, [OH]", "bond_dissociation_enthalpy_kcal_per_mol": 96.2}
{"bond": "N-H", "radicals_formed": "[NH]CS(=O)(=O)NCCO + hydrogen atom, [H]", "bond_dissociation_enthalpy_kcal_per_mol": 103.7}
{"bond": "C-H", "radicals_formed": "N[CH]S(=O)(=O)NCCO + hydrogen atom, [H]", "bond_dissociation_enthalpy_kcal_per_mol": 91.2}
{"bond": "N-H", "radicals_formed": "NCS(=O)(=O)[N]CCO + hydrogen atom, [H]", "bond_dissociation_enthalpy_kcal_per_mol": 100.0}
{"bond": "C-H", "radicals_formed": "NCS(=O)(=O)N[CH]CO + hydrogen atom, [H]", "bond_dissociation_enthalpy_kcal_per_mol": 95.5}
{"bond": "C-H", "radicals_formed": "NCS(=O)(=O)NC[CH]O + hydrogen atom, [H]", "bond_dissociation_enthalpy_kcal_per_mol": 93.7}
{"bond": "O-H", "radicals_formed": "NCS(=O)(=O)NCC[O] + hydrogen atom, [H]", "bond_dissociation_enthalpy_kcal_per_mol": 106.1}